Relaxed molecules, calculated positions (Å). Atoms in the order of the SMILES, hydrogens last

atom x y z
C1 -1.195 -1.901 1.095
C2 -0.057 -0.916 1.354
C3 0.737 -1.379 2.574
C4 -0.639 0.467 1.633
C5 0.919 -0.897 0.158
C6 0.328 -0.442 -1.150
N7 -0.138 -1.385 -1.893
O8 -0.706 -0.909 -3.081
C9 0.321 0.973 -1.487
C10 -0.249 1.741 -2.464
C11 0.145 3.086 -2.206
C12 0.927 3.042 -1.099
O13 1.049 1.774 -0.646
H14 -0.808 -2.900 0.887
H15 -1.841 -1.960 1.972
H16 -1.802 -1.595 0.243
H17 1.554 -0.688 2.791
H18 0.094 -1.429 3.453
H19 1.164 -2.369 2.408
H20 -1.305 0.420 2.496
H21 -1.218 0.838 0.786
H22 0.148 1.191 1.847
H23 1.769 -0.262 0.406
H24 1.289 -1.912 0.007
H25 -0.954 -1.725 -3.520
H26 -0.868 1.379 -3.261
H27 -0.116 3.964 -2.768
H28 1.452 3.794 -0.537

SMILES: CC(C)(C)C/C(=N/O)c1ccco1


atom x y z
C1 -1.325 -0.284 1.978
C2 -0.816 0.432 0.978
C3 0.624 0.333 0.553
C4 0.781 -0.341 -0.772
N5 1.254 -1.480 -0.976
N6 0.291 0.475 -1.969
O7 -0.121 1.600 -1.742
O8 0.353 -0.057 -3.063
H9 -2.363 -0.186 2.260
H10 -0.718 -0.982 2.538
H11 -1.440 1.125 0.428
H12 1.187 -0.268 1.263
H13 1.065 1.328 0.498
H14 1.227 -1.694 -1.975

SMILES: C=CCC(=N)[N+](=O)[O-]


atom x y z
O1 -0.095 1.837 -1.084
C2 -0.556 0.741 -0.310
C3 -0.948 1.318 1.037
C4 -1.279 0.276 2.071
F5 -1.816 0.872 3.162
F6 -2.216 -0.587 1.581
C7 0.567 -0.283 -0.213
O8 1.708 0.246 0.349
O9 0.795 -0.683 -1.580
C10 1.259 -1.932 -1.765
F11 2.398 -2.163 -1.120
F12 1.461 -2.106 -3.059
F13 0.384 -2.854 -1.348
H14 0.018 1.531 -1.988
H15 -1.415 0.260 -0.781
H16 -1.819 1.958 0.908
H17 -0.132 1.929 1.419
H18 -0.427 -0.317 2.403
H19 0.282 -1.161 0.364
H20 1.834 1.118 -0.043

SMILES: O[C@H](CC(F)F)[C@H](O)OC(F)(F)F